Calculated geometry (gas phase, Å, at the energy minimum):

8
C2H2ClN3
N -1.487 0.186 0.494
C 0.518 -0.339 -0.264
N -0.744 1.245 0.635
C -0.748 -0.815 -0.057
H 1.217 1.616 0.191
N 0.479 0.935 0.176
H -1.154 -1.787 -0.266
Cl 1.921 -1.041 -0.908
SMILES: Clc1cnn[nH]1